**Conformers (computed, isolated molecules, atoms numbered as in the SMILES, hydrogens last, from a machine-learned potential, ±0.1 kcal/mol)**

C=CC/C=C\OCC#CC

conformer  shape                                                                    relative energy (kcal/mol)
1          C1-C2-C3-C4 116°; C2-C3-C4-C5 113°; C4-C5-O6-C7 172°; C5-O6-C7-C8 66°    0.00
2          C1-C2-C3-C4 119°; C2-C3-C4-C5 109°; C4-C5-O6-C7 -171°; C5-O6-C7-C8 -66°  0.08
3          C1-C2-C3-C4 9°; C2-C3-C4-C5 -114°; C4-C5-O6-C7 169°; C5-O6-C7-C8 65°     0.14
4          C1-C2-C3-C4 -10°; C2-C3-C4-C5 114°; C4-C5-O6-C7 174°; C5-O6-C7-C8 65°    0.16
5          C1-C2-C3-C4 118°; C2-C3-C4-C5 117°; C4-C5-O6-C7 168°; C5-O6-C7-C8 179°   0.97

C=CC/C=C/OCC#N

conformer  shape                                                                 relative energy (kcal/mol)
1          C1-C2-C3-C4 -8°; C2-C3-C4-C5 117°; C4-C5-O6-C7 1°; C5-O6-C7-C8 69°    0.00
2          C1-C2-C3-C4 117°; C2-C3-C4-C5 117°; C4-C5-O6-C7 2°; C5-O6-C7-C8 -72°  0.38
3          C1-C2-C3-C4 119°; C2-C3-C4-C5 119°; C4-C5-O6-C7 -1°; C5-O6-C7-C8 72°  0.48
4          C1-C2-C3-C4 -10°; C2-C3-C4-C5 115°; C4-C5-O6-C7 2°; C5-O6-C7-C8 -72°  0.57
5          C1-C2-C3-C4 8°; C2-C3-C4-C5 -116°; C4-C5-O6-C7 0°; C5-O6-C7-C8 179°   1.19

C=CC/C=C/OCC(=O)O

conformer  shape                                                                                    relative energy (kcal/mol)
1          C1-C2-C3-C4 -13°; C2-C3-C4-C5 111°; C4-C5-O6-C7 0°; C5-O6-C7-C8 74°; O6-C7-C8-O9 7°      0.00
2          C1-C2-C3-C4 117°; C2-C3-C4-C5 117°; C4-C5-O6-C7 0°; C5-O6-C7-C8 180°; O6-C7-C8-O9 180°   0.36
3          C1-C2-C3-C4 119°; C2-C3-C4-C5 118°; C4-C5-O6-C7 0°; C5-O6-C7-C8 75°; O6-C7-C8-O9 10°     0.48
4          C1-C2-C3-C4 -8°; C2-C3-C4-C5 116°; C4-C5-O6-C7 0°; C5-O6-C7-C8 -179°; O6-C7-C8-O9 180°   0.50
5          C1-C2-C3-C4 116°; C2-C3-C4-C5 -13°; C4-C5-O6-C7 1°; C5-O6-C7-C8 180°; O6-C7-C8-O9 -179°  0.79